Computed conformers (gas phase, atoms numbered as in the SMILES, hydrogens last, from a machine-learned potential, ±0.004 eV):

O=C1CC[C@@H](Cc2ccccc2)C[C@@H]1F:

| conformer | shape | ΔE (eV) |
| --- | --- | --- |
| 1 | C4-C5-C6-C7 -63°; C5-C6-C7-C8 107° | 0.000 |
| 2 | C4-C5-C6-C7 63°; C5-C6-C7-C8 -89° | 0.026 |
| 3 | C4-C5-C6-C7 -175°; C5-C6-C7-C8 73° | 0.083 |

O=C1CC[C@@H](Cc2ccccc2)C[C@@H]1O:

| conformer | shape | ΔE (eV) |
| --- | --- | --- |
| 1 | C4-C5-C6-C7 -62°; C5-C6-C7-C8 105°; C13-C14-O15-H31 -125°; hydrogen bond O15-H···O1 2.02 Å | 0.000 |
| 2 | C4-C5-C6-C7 -174°; C5-C6-C7-C8 76°; C13-C14-O15-H31 -124°; hydrogen bond O15-H···O1 2.02 Å | 0.007 |
| 3 | C4-C5-C6-C7 -179°; C5-C6-C7-C8 71°; C13-C14-O15-H31 -124°; hydrogen bond O15-H···O1 2.03 Å | 0.009 |
| 4 | C4-C5-C6-C7 65°; C5-C6-C7-C8 90°; C13-C14-O15-H31 -123°; hydrogen bond O15-H···O1 2.03 Å | 0.115 |
| 5 | C4-C5-C6-C7 -63°; C5-C6-C7-C8 107°; C13-C14-O15-H31 171° | 0.123 |